**Geometry and vibrations, computed (gas phase, Å, at the energy minimum)**

CC(=O)c1ccc(/C=N\O)c(/C(C=O)=C\C(F)F)c1Cl, C13H10ClF2NO3

30
CC(=O)c1ccc(/C=N\O)c(/C(C=O)=C\C(F)F)c1Cl C13H10ClF2NO3
H -0.7600 3.5381 -2.6314
H 2.3430 -1.8328 2.2546
C 0.5037 2.0532 -0.1243
C 0.3529 -1.7059 -0.6873
C -2.1494 -1.7247 -0.5796
H 1.7299 0.9475 2.8461
H 1.2599 3.0449 1.5976
H -2.0964 -0.8087 0.0030
H -1.3950 -2.6739 2.4912
C 0.5278 -0.3850 -0.0366
C 1.5805 -2.4529 -1.0634
C 1.0471 -0.3219 1.2613
Cl -0.2741 0.7125 -2.3590
C 0.2308 3.3970 -0.7479
C -1.0081 3.6268 -1.5751
C -0.8209 -2.2976 -0.9336
C 1.0509 2.0803 1.1582
H -1.7959 2.9119 -1.3523
C 1.3214 -1.5645 2.0191
O -0.8517 -1.9563 2.1552
C 0.2676 0.8095 -0.7154
N 0.4435 -2.3792 2.4647
C 1.3186 0.9101 1.8472
F -2.8586 -2.6470 0.1291
F -2.8564 -1.4853 -1.7157
O 2.7005 -2.0763 -0.8144
O 0.9879 4.3114 -0.5014
H -0.8493 -3.2680 -1.4177
H -1.3452 4.6423 -1.3845
H 1.3948 -3.4059 -1.5875

Harmonic vibrations (cm^-1): 35, 39, 53, 60, 75, 79, 92, 99, 134, 136, 158, 181, 187, 196, 211, 242, 303, 325, 328, 353, 389, 417, 434, 468, 479, 508, 516, 532, 569, 572, 610, 631, 645, 681, 726, 781, 817, 840, 854, 879, 885, 923, 970, 987, 999, 1016, 1042, 1056, 1086, 1112, 1144, 1162, 1179, 1221, 1246, 1292, 1294, 1324, 1349, 1369, 1379, 1396, 1397, 1416, 1455, 1474, 1486, 1503, 1593, 1634, 1694, 1714, 1743, 1753, 2949, 3058, 3134, 3139, 3158, 3164, 3188, 3194, 3213, 3829
Zero-point energy: 550.0 kJ/mol
Entropy at 298.15 K (vibrations below 60 cm^-1 counted as 60): 606.6 J/(mol K)
Rotational constants (GHz): 0.410, 0.263, 0.216

CC(=O)c1ccc(/C=N/O)cn1, C8H8N2O2

20
CC(=O)c1ccc(/C=N/O)cn1 C8H8N2O2
C 1.8072 -0.3061 -2.1910
C 0.1834 -0.6489 1.0540
C 2.9466 -1.2572 -1.9695
H -1.5772 -0.2931 3.0441
H -1.9692 1.6021 -0.2513
C 0.8322 -0.1143 -1.0634
H -0.3436 1.2988 -2.1562
H 0.3748 -1.2259 1.9513
N 1.0473 -0.8143 0.0531
C -1.7960 0.3031 2.1618
O 1.6514 0.3007 -3.2306
H 2.5638 -2.2456 -1.7218
C -0.2382 0.7681 -1.2222
C -0.9174 0.2052 0.9993
H 3.5547 -1.2943 -2.8672
H -4.2243 1.6297 3.2133
H 3.5399 -0.9337 -1.1158
C -1.1258 0.9313 -0.1771
O -3.5003 1.0140 3.3484
N -2.8094 1.0804 2.1408

Harmonic vibrations (cm^-1): 48, 60, 113, 116, 138, 187, 213, 295, 339, 404, 413, 424, 441, 514, 525, 598, 613, 645, 756, 772, 876, 888, 939, 968, 969, 1001, 1018, 1044, 1046, 1111, 1144, 1242, 1280, 1294, 1316, 1324, 1394, 1414, 1455, 1466, 1474, 1525, 1602, 1640, 1677, 1755, 3059, 3126, 3131, 3162, 3172, 3207, 3224, 3839
Zero-point energy: 397.1 kJ/mol
Entropy at 298.15 K (vibrations below 60 cm^-1 counted as 60): 439.1 J/(mol K)
Rotational constants (GHz): 3.522, 0.401, 0.361

CC(=O)c1ccc(/C=N\O)cn1, C8H8N2O2

20
CC(=O)c1ccc(/C=N\O)cn1 C8H8N2O2
H 0.7346 -2.4278 -0.0523
N 3.5896 -1.6706 0.4192
H 3.5410 -3.5133 0.2577
C 2.8687 -0.6114 0.3941
O 2.8586 -2.8398 0.2133
C 1.0018 0.9308 0.2158
N -0.2578 1.3189 0.0527
H 3.4601 0.2820 0.5556
C 1.4342 -0.4023 0.1902
O -3.4636 -0.0311 -0.5055
C -2.5969 0.7996 -0.3278
H 1.7251 1.7215 0.3793
H -2.3250 2.7833 -1.0614
C -1.1702 0.3609 -0.1481
H -3.9476 2.4303 -0.3991
C 0.4625 -1.3877 -0.0229
H -2.5338 2.6872 0.6671
C -2.8812 2.2721 -0.2773
H -1.6459 -1.7089 -0.3579
C -0.8545 -0.9937 -0.1927

Harmonic vibrations (cm^-1): 32, 59, 90, 138, 145, 225, 230, 312, 346, 394, 414, 466, 470, 553, 581, 613, 639, 661, 773, 788, 864, 873, 913, 954, 960, 971, 1017, 1044, 1046, 1112, 1155, 1213, 1284, 1322, 1331, 1362, 1382, 1402, 1433, 1466, 1474, 1515, 1602, 1635, 1690, 1756, 3058, 3131, 3158, 3171, 3172, 3219, 3266, 3838
Zero-point energy: 399.1 kJ/mol
Entropy at 298.15 K (vibrations below 60 cm^-1 counted as 60): 434.7 J/(mol K)
Rotational constants (GHz): 2.908, 0.459, 0.397

CC(=O)c1ccc(C[C@](F)(C(=O)[C@@H]2CO2)[N+](=O)[O-])c(CN)n1, C13H14FN3O5

36
CC(=O)c1ccc(C[C@](F)(C(=O)[C@@H]2CO2)[N+](=O)[O-])c(CN)n1 C13H14FN3O5
H 2.2081 0.7251 -0.6290
N 2.0337 -0.0155 -3.1300
C -0.2190 -3.6685 -3.0582
C 1.4894 -0.0875 -0.7285
H 0.8262 2.6690 -0.5130
O 2.2878 1.0199 -3.6984
C 0.4318 -2.6139 -2.2738
C -1.4952 0.2825 2.2514
H 2.0327 -1.0258 -0.6313
N 2.2379 2.4479 0.9975
O 2.6274 -1.0794 -3.2482
H -1.8322 -1.8218 2.0751
H -1.8700 2.2210 4.2988
C -1.2569 -0.9793 1.7234
C 0.8820 -0.0258 -2.1268
H 0.3423 -4.5672 -3.2744
O -3.1773 -0.5029 3.6982
C -0.0594 -1.2062 -2.4717
N -0.8233 1.3743 1.8700
C -0.2735 -1.1044 0.7550
H -3.5906 1.8158 4.5589
H 0.2795 3.3496 1.0197
C 0.1145 1.2560 0.9280
H -0.9944 -3.3768 -3.7537
O -1.1755 -0.9676 -2.8434
H 2.2819 2.4067 2.0077
C -2.5509 0.4598 3.3073
C -2.7816 1.8453 3.8365
F 0.2108 1.1217 -2.3013
H -3.0165 2.5248 3.0193
H -0.0617 -2.0769 0.3282
O -0.5499 -3.4731 -1.6903
C 0.4295 0.0216 0.3370
H 2.7322 3.2852 0.7190
C 0.8378 2.5286 0.5675
H 1.4423 -2.7621 -1.9263

Harmonic vibrations (cm^-1): 22, 24, 34, 43, 51, 65, 72, 88, 122, 133, 137, 144, 156, 189, 196, 248, 266, 287, 298, 320, 330, 351, 357, 372, 383, 408, 462, 504, 507, 550, 574, 598, 606, 668, 678, 697, 729, 756, 792, 805, 835, 856, 873, 878, 898, 914, 932, 973, 994, 999, 1002, 1010, 1045, 1057, 1067, 1101, 1107, 1129, 1151, 1168, 1178, 1182, 1197, 1216, 1270, 1278, 1284, 1315, 1329, 1341, 1344, 1388, 1399, 1413, 1430, 1453, 1466, 1474, 1498, 1500, 1513, 1526, 1620, 1633, 1634, 1660, 1758, 1796, 3045, 3057, 3076, 3101, 3124, 3130, 3132, 3171, 3182, 3209, 3226, 3232, 3500, 3586
Zero-point energy: 711.0 kJ/mol
Entropy at 298.15 K (vibrations below 60 cm^-1 counted as 60): 641.2 J/(mol K)
Rotational constants (GHz): 0.438, 0.192, 0.148

CC(=O)c1ccc(C[Si](C)(C)C)c(S(=O)(=O)NC(N)=O)c1, C13H20N2O4SSi

41
CC(=O)c1ccc(C[Si](C)(C)C)c(S(=O)(=O)NC(N)=O)c1 C13H20N2O4SSi
S -1.8616 1.1949 0.0190
H -1.4543 -1.1352 -1.4064
H 2.1901 -1.3890 -0.9903
H -1.1153 4.5087 -2.1933
C -1.7237 2.6135 -2.3359
C 0.8970 -3.9554 0.0068
C 0.6931 1.7479 0.6569
H -1.6064 3.8106 -0.6841
H 1.8529 4.3506 1.2469
H -2.2772 -4.8000 0.0841
H 0.2430 2.6201 1.1051
C 2.5983 0.4187 0.0695
H -1.9776 -4.2420 -1.5607
H 3.2234 4.3581 2.3804
H -2.4489 0.7357 -2.1165
H -3.0318 -3.3127 -0.4905
H -0.9759 -3.1733 2.5010
N -1.3050 3.6956 -1.6373
H -0.0994 -1.6874 2.1430
C -0.1406 0.8069 0.0525
H -1.8470 -1.7528 1.9044
C 2.9984 2.5365 1.3186
H 1.1227 -4.2796 -1.0103
C 2.4143 3.7618 1.9724
H 0.7877 -4.8488 0.6239
C -0.4548 -1.4564 -1.1256
C -0.9242 -2.3241 1.8174
O 4.1964 2.3382 1.3059
O -2.6344 0.0359 0.3143
C 2.0685 1.5581 0.6788
C 1.7653 -0.5104 -0.5232
C -2.1214 -3.9124 -0.5306
H 3.6705 0.2827 0.0750
C 0.3704 -0.3580 -0.5428
H 1.7571 -3.4012 0.3851
N -2.2022 1.5372 -1.5547
O -1.7092 2.5099 -3.5404
Si -0.6609 -2.9249 0.0753
O -2.0424 2.4046 0.7574
H 1.7269 3.4791 2.7698
H 0.0381 -1.8418 -2.0210

Harmonic vibrations (cm^-1): 14, 26, 37, 38, 49, 66, 70, 116, 130, 136, 149, 160, 168, 172, 174, 188, 204, 213, 220, 232, 252, 275, 287, 314, 337, 356, 382, 386, 424, 453, 460, 498, 510, 513, 556, 577, 588, 602, 618, 620, 649, 668, 680, 687, 697, 706, 712, 748, 758, 768, 791, 815, 863, 867, 873, 878, 884, 895, 933, 970, 989, 1011, 1049, 1077, 1105, 1119, 1138, 1157, 1171, 1200, 1229, 1288, 1289, 1290, 1296, 1320, 1338, 1349, 1395, 1402, 1410, 1434, 1456, 1461, 1462, 1463, 1472, 1474, 1478, 1480, 1488, 1524, 1597, 1628, 1648, 1746, 1807, 3026, 3027, 3029, 3046, 3051, 3104, 3108, 3110, 3111, 3114, 3116, 3134, 3136, 3168, 3182, 3209, 3226, 3574, 3599, 3718
Zero-point energy: 846.0 kJ/mol
Entropy at 298.15 K (vibrations below 60 cm^-1 counted as 60): 684.8 J/(mol K)
Rotational constants (GHz): 0.292, 0.223, 0.154

CC(=O)c1ccc(Cc2snc(C(=O)O)c2NN)cn1, C12H12N4O3S

32
CC(=O)c1ccc(Cc2snc(C(=O)O)c2NN)cn1 C12H12N4O3S
H -0.1561 -3.1619 1.5846
C -1.0436 -2.6438 -2.2093
O 0.8360 -4.0849 -2.2069
H 1.9864 3.9146 3.1810
O -0.5117 -4.1414 -3.9745
N -2.1092 -2.2864 -2.9142
C -0.1459 -3.6791 -2.7792
C 2.1832 3.5642 1.0833
C -1.9092 -1.1311 -0.7202
H -0.9866 1.4088 -1.5418
O 2.5875 4.2296 0.1520
H -3.0579 0.3696 0.2460
N 0.2404 -2.2206 -0.1404
H -0.6753 0.4735 2.6222
H 0.7893 -1.8302 1.7153
C -2.1215 -0.1696 0.4096
H -2.2158 -0.7176 1.3446
C 0.4983 2.4549 -0.3957
N -0.0251 -2.2119 1.2543
H 0.8003 -2.9953 -0.4734
C -0.8673 -2.0136 -0.9455
C -0.3576 1.0337 1.7509
S -2.9539 -1.1830 -2.0665
N 0.6430 1.8953 1.9350
C 1.0573 2.5927 0.8729
C -0.5366 1.5519 -0.5674
C -0.9883 0.8198 0.5277
H 3.5452 4.4209 2.4619
H 0.8863 3.0512 -1.2077
H -1.3248 -3.6772 -4.2285
C 2.7657 3.6662 2.4630
H 3.1675 2.7009 2.7672

Harmonic vibrations (cm^-1): 19, 24, 36, 62, 74, 87, 106, 130, 133, 158, 187, 212, 245, 255, 274, 300, 324, 342, 370, 393, 409, 411, 460, 491, 523, 563, 587, 594, 606, 645, 670, 681, 701, 712, 726, 772, 787, 808, 836, 864, 876, 899, 945, 961, 970, 1007, 1024, 1043, 1046, 1070, 1112, 1143, 1147, 1206, 1231, 1247, 1288, 1289, 1315, 1325, 1328, 1344, 1364, 1399, 1411, 1432, 1461, 1466, 1471, 1474, 1516, 1567, 1594, 1613, 1640, 1689, 1754, 1808, 3039, 3058, 3114, 3130, 3164, 3172, 3175, 3221, 3465, 3521, 3573, 3681
Zero-point energy: 630.2 kJ/mol
Entropy at 298.15 K (vibrations below 60 cm^-1 counted as 60): 587.0 J/(mol K)
Rotational constants (GHz): 0.606, 0.154, 0.148